Calculated oxime formation with NO by substituent (isolated molecules, 298.15 K, ±3 kJ/mol):

{"substituent": "4-aminophenyl", "molecule": "Nc1ccc(C(=O)Cc2cccs2)cc1", "product": "Nc1ccc(C(Cc2cccs2)=NO)cc1 + O", "reaction_enthalpy_kj_per_mol": -39.2}
{"substituent": "carboxymethyl", "molecule": "O=C(O)CC(=O)Cc1cccs1", "product": "O=C(O)CC(Cc1cccs1)=NO + O", "reaction_enthalpy_kj_per_mol": -50.0}
{"substituent": "2-hydroxyethyl", "molecule": "O=C(CCO)Cc1cccs1", "product": "OCCC(Cc1cccs1)=NO + O", "reaction_enthalpy_kj_per_mol": -41.2}
{"substituent": "phenyl", "molecule": "O=C(Cc1cccs1)c1ccccc1", "product": "ON=C(Cc1cccs1)c1ccccc1 + O", "reaction_enthalpy_kj_per_mol": -44.1}
{"substituent": "4-methoxyphenyl", "molecule": "COc1ccc(C(=O)Cc2cccs2)cc1", "product": "COc1ccc(C(Cc2cccs2)=NO)cc1 + O", "reaction_enthalpy_kj_per_mol": -41.1}
{"substituent": "dimethylphosphino", "molecule": "CP(C)C(=O)Cc1cccs1", "product": "CP(C)C(Cc1cccs1)=NO + O", "reaction_enthalpy_kj_per_mol": -51.2}
{"substituent": "H", "molecule": "O=CCc1cccs1", "product": "ON=CCc1cccs1 + O", "reaction_enthalpy_kj_per_mol": -55.8}
{"substituent": "chloromethyl", "molecule": "O=C(CCl)Cc1cccs1", "product": "ON=C(CCl)Cc1cccs1 + O", "reaction_enthalpy_kj_per_mol": -52.0}